Bond dissociation enthalpies, computed (gas phase, 298.15 K, some bonds left out, from a machine-learned potential, ±0.5 kcal/mol)

Cc1ccc(F)cc1C:

bond: radicals formed, bond dissociation enthalpy (kcal/mol)
C-F: Cc1c[c]ccc1C + [F] (fluorine atom), 126.6
C-H: Cc1c[c]c(F)cc1C + [H] (hydrogen atom), 115.3
C-H: Cc1[c]c(F)ccc1C + [H] (hydrogen atom), 114.9
C-H: Cc1[c]cc(F)cc1C + [H] (hydrogen atom), 112.7
C-C: [CH3] (methyl radical) + Cc1[c]ccc(F)c1, 104.0
C-C: Cc1[c]cc(F)cc1 + [CH3] (methyl radical), 103.7
C-H: [CH2]c1cc(F)ccc1C + [H] (hydrogen atom), 89.7
C-H: [CH2]c1ccc(F)cc1C + [H] (hydrogen atom), 89.6

C=CCCOS(C)(=O)=O:

C-H: [CH]=CCCOS(C)(=O)=O + [H] (hydrogen atom), 111.2
C-H: C=[C]CCOS(C)(=O)=O + [H] (hydrogen atom), 108.0
C-H: [CH2]S(=O)(=O)OCCC=C + [H] (hydrogen atom), 105.3
C-C: [CH]=C (vinyl radical) + [CH2]COS(C)(=O)=O, 101.3
C-H: C=CC[CH]OS(C)(=O)=O + [H] (hydrogen atom), 99.8
C-O: [CH2]CC=C + CS([O])(=O)=O, 88.3
C-H: C=C[CH]COS(C)(=O)=O + [H] (hydrogen atom), 86.4
O-S: C=CCC[O] + C[S](=O)=O, 81.3
C-S: C=CCCO[S](=O)=O + [CH3] (methyl radical), 77.2
C-C: [CH2]C=C (allyl radical) + [CH2]OS(C)(=O)=O, 75.9

CC(CC#N)O[N+](=O)[O-]:

C-C: [CH2]C(C)O[N+](=O)[O-] + [C]#N, 119.7
C-H: [CH2]C(CC#N)O[N+](=O)[O-] + [H] (hydrogen atom), 103.9
C-H: CC([CH]C#N)O[N+](=O)[O-] + [H] (hydrogen atom), 94.7
C-O: C[CH]CC#N + [O][N+](=O)[O-], 83.2
N-O: CC([O])CC#N + O=[N+][O-], 41.0

CC(C)N1CCC(F)C1:

C-F: CC(C)N1C[CH]CC1 + [F] (fluorine atom), 112.7
C-H: [CH2]C(C)N1CCC(F)C1 + [H] (hydrogen atom), 102.0
C-H: CC(C)N1CC[C](F)C1 + [H] (hydrogen atom), 99.2
C-H: CC(C)N1C[CH]C(F)C1 + [H] (hydrogen atom), 98.9
C-H: CC(C)N1[CH]CC(F)C1 + [H] (hydrogen atom), 92.1
C-H: C[C](C)N1CCC(F)C1 + [H] (hydrogen atom), 91.3
C-H: CC(C)N1[CH]C(F)CC1 + [H] (hydrogen atom), 88.0
C-C: [CH3] (methyl radical) + C[CH]N1CCC(F)C1, 82.1
C-N: C[CH]C (isopropyl radical) + FC1CC[N]C1, 77.1